## Bonds broken and formed, calculated (isolated molecules, 298.15 K, bond dissociation enthalpies in kJ/mol, machine-learned potential, ±2 kJ/mol)

O=C1OC(Cc2ccccc2)CC1O + [H][H] → CC1CC(O)C(=O)O1 + c1ccccc1: ΔH -28.4 kJ/mol
  broken: C-C in O=C1OC(Cc2ccccc2)CC1O 439.0, H-H in [H][H] 435.4
  formed: C-H in CC1CC(O)C(=O)O1 431.8, C-H in c1ccccc1 471.0